Calculated conformers (gas phase, atoms numbered as in the SMILES, hydrogens last, from a machine-learned potential, ±0.1 kcal/mol):

O=C(Nc1cccc(Cl)c1)c1cc2ccccc2nn1:

conformer: shape, ΔE (kcal/mol)
1: O1-C2-N3-C4 0°; C2-N3-C4-C5 -180°; O1-C2-C11-C12 0°; hydrogen bond N3-H···N20 2.09 Å, 0.00
2: O1-C2-N3-C4 0°; C2-N3-C4-C5 0°; O1-C2-C11-C12 0°; hydrogen bond N3-H···N20 2.10 Å, 0.06

O=C(Nc1cccc(Cl)c1C(=O)O)c1cnccn1:

1: O1-C2-N3-C4 2°; C2-N3-C4-C5 16°; C8-C10-C11-O12 138°; C10-C11-O13-H24 -180°; O1-C2-C14-C15 0°; hydrogen bond N3-H···O12 1.98 Å, 0.00
2: O1-C2-N3-C4 1°; C2-N3-C4-C5 -19°; C8-C10-C11-O12 50°; C10-C11-O13-H24 -178°; O1-C2-C14-C15 0°; hydrogen bond N3-H···N19 2.15 Å, 1.36
3: O1-C2-N3-C4 -2°; C2-N3-C4-C5 -135°; C8-C10-C11-O12 -122°; C10-C11-O13-H24 179°; O1-C2-C14-C15 -3°, 3.55
4: O1-C2-N3-C4 2°; C2-N3-C4-C5 15°; C8-C10-C11-O12 145°; C10-C11-O13-H24 -180°; O1-C2-C14-C15 -145°; hydrogen bond N3-H···O12 1.86 Å, 6.79

O=C(Nc1cccc(Cl)n1)N[C@]1(CO)CCCCCN1:

1: O1-C2-N3-C4 -172°; C2-N3-C4-C5 175°; O1-C2-N11-C12 14°; C2-N11-C12-C13 -61°; N11-C12-C13-O14 83°; hydrogen bond N11-H···N10 1.90 Å; hydrogen bond O14-H···O1 1.80 Å, 0.00
2: O1-C2-N3-C4 -177°; C2-N3-C4-C5 -179°; O1-C2-N11-C12 6°; C2-N11-C12-C13 -70°; N11-C12-C13-O14 -52°; hydrogen bond N11-H···N10 1.92 Å; hydrogen bond N20-H···O1 2.22 Å, 0.68
3: O1-C2-N3-C4 177°; C2-N3-C4-C5 -175°; O1-C2-N11-C12 -1°; C2-N11-C12-C13 -71°; N11-C12-C13-O14 174°; hydrogen bond N11-H···N10 1.92 Å; hydrogen bond O14-H···N20 2.20 Å; hydrogen bond N20-H···O1 2.12 Å, 3.53
4: O1-C2-N3-C4 0°; C2-N3-C4-C5 -2°; O1-C2-N11-C12 9°; C2-N11-C12-C13 -71°; N11-C12-C13-O14 -52°; hydrogen bond N20-H···O1 2.20 Å, 3.65
5: O1-C2-N3-C4 171°; C2-N3-C4-C5 -171°; O1-C2-N11-C12 -13°; C2-N11-C12-C13 -83°; N11-C12-C13-O14 67°; hydrogen bond N11-H···N10 1.90 Å; hydrogen bond N20-H···O1 2.00 Å, 4.13

O=C(Nc1cccc(F)c1C(F)(F)CCO)Nc1nc[nH]c1F:

1: O1-C2-N3-C4 -2°; C2-N3-C4-C5 23°; C8-C10-C11-F12 163°; C10-C11-C14-C15 -65°; C11-C14-C15-O16 -83°; hydrogen bond O16-H···N19 1.95 Å, 0.00
2: O1-C2-N3-C4 2°; C2-N3-C4-C5 -29°; C8-C10-C11-F12 -25°; C10-C11-C14-C15 -59°; C11-C14-C15-O16 -71°; hydrogen bond N3-H···N19 1.99 Å, 2.95
3: O1-C2-N3-C4 16°; C2-N3-C4-C5 -32°; C8-C10-C11-F12 -127°; C10-C11-C14-C15 149°; C11-C14-C15-O16 -80°; hydrogen bond N17-H···O16 2.09 Å, 4.29
4: O1-C2-N3-C4 -1°; C2-N3-C4-C5 23°; C8-C10-C11-F12 24°; C10-C11-C14-C15 63°; C11-C14-C15-O16 -78°; hydrogen bond N3-H···N19 2.09 Å, 5.07

O=C(Nc1cccc(F)n1)[C@H]1CCCOC[C@H]1OC(F)(F)F:

1: O1-C2-N3-C4 -3°; C2-N3-C4-C5 -2°; O1-C2-C11-C12 13°; C16-C17-O18-C19 -130°; C17-O18-C19-F20 -178°; hydrogen bond N3-H···O18 2.09 Å, 0.00
2: O1-C2-N3-C4 5°; C2-N3-C4-C5 -8°; O1-C2-C11-C12 144°; C16-C17-O18-C19 -107°; C17-O18-C19-F20 177°, 0.82
3: O1-C2-N3-C4 -1°; C2-N3-C4-C5 0°; O1-C2-C11-C12 -163°; C16-C17-O18-C19 -90°; C17-O18-C19-F20 172°, 2.28
4: O1-C2-N3-C4 0°; C2-N3-C4-C5 -1°; O1-C2-C11-C12 -150°; C16-C17-O18-C19 -131°; C17-O18-C19-F20 -58°, 2.59
5: O1-C2-N3-C4 -5°; C2-N3-C4-C5 0°; O1-C2-C11-C12 -26°; C16-C17-O18-C19 -101°; C17-O18-C19-F20 176°, 2.65

O=C(Nc1cccc(F)n1)[C@H]1CCCOC[C@@H]1OC(F)(F)F:

1: O1-C2-N3-C4 1°; C2-N3-C4-C5 -3°; O1-C2-C11-C12 -68°; C16-C17-O18-C19 100°; C17-O18-C19-F20 -176°, 0.00
2: O1-C2-N3-C4 2°; C2-N3-C4-C5 -6°; O1-C2-C11-C12 -138°; C16-C17-O18-C19 122°; C17-O18-C19-F20 178°, 1.42
3: O1-C2-N3-C4 1°; C2-N3-C4-C5 0°; O1-C2-C11-C12 -71°; C16-C17-O18-C19 101°; C17-O18-C19-F20 -176°, 1.45
4: O1-C2-N3-C4 1°; C2-N3-C4-C5 -1°; O1-C2-C11-C12 -86°; C16-C17-O18-C19 137°; C17-O18-C19-F20 61°, 1.99
5: O1-C2-N3-C4 1°; C2-N3-C4-C5 2°; O1-C2-C11-C12 112°; C16-C17-O18-C19 101°; C17-O18-C19-F20 62°, 4.43